Conformers of CP(C)/C=C\Cc1ccc(Cl)cc1, computed (isolated molecules, atoms numbered as in the SMILES, hydrogens last, from a machine-learned potential, ±0.004 eV)

conformer	shape	energy above the lowest (eV)
1	C1-P2-C4-C5 130°; C4-C5-C6-C7 -112°; C5-C6-C7-C8 -111°	0.000
2	C1-P2-C4-C5 -122°; C4-C5-C6-C7 106°; C5-C6-C7-C8 -84°	0.000
3	C1-P2-C4-C5 -141°; C4-C5-C6-C7 -106°; C5-C6-C7-C8 -91°	0.001
4	C1-P2-C4-C5 141°; C4-C5-C6-C7 101°; C5-C6-C7-C8 -90°	0.002
5	C1-P2-C4-C5 136°; C4-C5-C6-C7 -120°; C5-C6-C7-C8 -114°	0.004